# Geometry, computed (isolated molecules, Å, at the energy minimum)

## CO[C@]1([N+](=O)[O-])CCC[C@H](C)[C@@H]1S, C8H15NO3S

Rotational constants (GHz): 0.953, 0.643, 0.554

28
C8H15NO3S
C 0.9614 1.2045 0.6602
C 2.0241 0.3444 -0.0183
O -1.2572 0.6304 -2.3837
H 1.2466 0.4220 -2.0222
H 0.6216 1.9514 -0.0656
C 1.4717 -0.3327 -1.2667
C -0.8361 -0.3291 -0.2289
O -1.9693 -1.0300 0.1635
H -2.8696 -1.2295 -1.7088
H 1.9303 1.2691 2.6013
H -1.1027 -1.3416 2.4076
S 0.1341 -0.8475 2.3048
C 0.2080 -1.1402 -0.9720
H 0.7290 2.5349 2.3558
H 2.2980 2.6377 1.5515
H 2.3886 -0.4071 0.6871
C -2.6159 -1.8215 -0.8286
H 2.8766 0.9725 -0.2816
H 0.4443 -1.9792 -0.3153
O -1.9593 1.7325 -0.6604
N -1.3781 0.7954 -1.1786
C -0.2783 0.3710 1.0115
C 1.5101 1.9540 1.8658
H -1.0582 1.0189 1.4033
H 2.2183 -0.9981 -1.7001
H -3.5274 -2.1808 -0.3630
H -2.0009 -2.6702 -1.1233
H -0.2098 -1.5310 -1.8954

## CO[C@]1([N+](=O)[O-])CCC[C@@H](C)[C@H]1S, C8H15NO3S

Rotational constants (GHz): 0.967, 0.663, 0.531

28
C8H15NO3S
H 0.3901 -2.8906 0.4358
H 1.5751 0.3344 -0.9705
C 0.5086 -1.4923 -1.2100
C 1.0294 0.8047 2.6381
C 0.6456 0.0092 -1.4451
O -2.3063 0.5588 2.2319
H 0.7814 1.4379 -3.0686
H 1.9131 1.3986 2.8450
H 1.3199 -2.0106 -1.7236
C -0.4641 0.7813 -0.7147
H -0.5436 -1.2697 2.0937
C 0.5292 -1.8211 0.2789
H -2.6814 1.5515 -1.0079
N -1.5781 1.1823 1.4784
S -2.0957 0.4342 -1.4512
H -1.5471 -1.3677 0.6684
H -0.1543 -0.0008 -3.4635
H -0.4255 -1.8495 -1.6556
H 1.6058 -0.0942 -3.3671
O 0.7579 0.9894 1.2547
H -0.2825 1.8504 -0.7992
C -0.5650 -1.0629 1.0266
H 1.2328 -0.2401 2.8720
C -0.4190 0.4253 0.7744
H 1.5071 -1.5599 0.6911
O -1.6574 2.3796 1.2551
C 0.7199 0.3594 -2.9235
H 0.2041 1.1625 3.2565

## CO[C@]1([N+](=O)[O-])CCC[C@@H](C)[C@@H]1S, C8H15NO3S

Rotational constants (GHz): 0.899, 0.681, 0.531

28
C8H15NO3S
C 0.3233 -0.4745 0.8542
H 0.7075 -0.8280 -3.3526
C 0.1345 0.9737 1.2905
O 1.0793 -2.0370 2.4919
S 1.2714 -2.2776 -1.0215
H 1.5538 0.6696 -2.9622
H -0.0716 0.7321 -3.6424
O -0.8175 -1.2432 0.8953
H 0.7005 2.1532 -1.1427
C -0.8002 1.6857 0.3219
C -1.6636 -1.1232 2.0352
H -2.3800 -1.9335 1.9511
H -0.9741 -0.3511 -1.5784
H 0.0412 -2.7479 -0.7872
H -0.2391 1.0064 2.3141
H -0.9291 2.1022 -1.7917
C -0.0140 0.1728 -1.5631
H -1.1039 -1.2388 2.9600
C 0.5783 0.1789 -2.9649
H 1.8706 -0.0712 -0.5476
O 2.4851 -0.5424 1.7965
H -0.9178 2.7244 0.6310
H 1.1140 1.4502 1.2887
C -0.2495 1.6103 -1.0941
H -2.1950 -0.1716 2.0303
N 1.3919 -1.0866 1.8027
H -1.7909 1.2272 0.3518
C 0.8947 -0.5602 -0.5668

## CO[C@]1([N+](=O)[O-])CNCCC[C@@H]1Cc1ccoc1, C12H18N2O4

Rotational constants (GHz): 0.641, 0.292, 0.245

36
C12H18N2O4
C -1.3579 -1.4748 -1.1852
H -0.5618 -1.6553 -1.9113
C 2.6105 2.4208 -0.3803
O 3.6032 2.8131 1.5798
H -0.1204 -0.8947 1.7230
O -2.1086 0.3255 0.3114
H -3.8296 0.1642 -0.8550
H -0.2778 2.3672 -0.1559
H 0.8886 0.2015 -0.9226
C 1.0280 -2.1275 0.3497
C 3.7532 2.8141 0.2299
C 0.2035 0.2547 -0.0736
H 1.7914 -2.6142 0.9573
H -2.1148 -3.1197 -0.2661
H -0.2831 -3.6390 1.1424
C 2.3264 2.4072 1.8232
C -3.4581 -0.0904 0.1360
N -1.3944 -2.4341 -0.0995
C -1.1878 -0.0479 -0.6301
H -2.2989 -1.5147 -1.7342
O -2.2481 1.6909 -1.8979
O -0.5585 0.6809 -2.8004
H 1.5332 -0.3589 1.4543
H 1.4904 -1.9501 -0.6239
H 0.1319 -3.8528 -0.5579
H 2.4470 2.3381 -1.4415
C 0.2570 1.6791 0.5023
C 0.6539 -0.7773 0.9624
H 4.7159 3.1203 -0.1350
N -1.3509 0.8691 -1.8875
H -4.0294 0.4609 0.8757
H -3.5553 -1.1580 0.3246
H 2.0369 2.3559 2.8570
C 1.6632 2.1534 0.6679
C -0.1348 -3.1069 0.2020
H -0.2638 1.6995 1.4593

## CO[C@]1([N+](=O)[O-])NC[C@](CO)(C(F)(F)F)[C@@](S)(C(C)=O)O1, C9H13F3N2O6S

Rotational constants (GHz): 0.409, 0.285, 0.259

34
C9H13F3N2O6S
H 1.5135 3.0810 0.9140
O 0.5157 0.8835 0.4909
C -0.2993 1.5831 -0.3686
F -1.5985 0.6198 2.2589
H 3.1807 -0.8260 -1.3936
C -1.8715 -0.5927 1.7970
C 1.3557 -1.1934 -0.4108
H 2.9763 0.1687 0.0591
C 2.8132 -0.8137 -0.3729
H 1.5552 3.4635 -0.8285
O 0.9556 -2.0060 -1.2132
S 1.0919 -0.9696 2.2678
F -1.6445 -1.4496 2.8098
F -3.1845 -0.6455 1.5477
O -0.3326 1.8641 -2.7746
N -1.6069 1.1183 -0.4695
H 2.3024 -0.4734 2.0012
N 0.3838 1.5003 -1.8606
H -2.0984 1.6540 -1.1712
H -1.1707 -0.6517 -1.5827
C -1.2657 -2.5627 0.4204
H -2.7316 -0.6006 -0.7813
C -1.6894 -0.3179 -0.6807
H 0.7469 4.5668 0.3051
H -2.1407 -2.8366 1.0026
O -1.5271 -3.0167 -0.8792
H 3.3510 -1.5677 0.2017
H -0.4035 -3.0635 0.8651
H -0.7049 -2.9174 -1.3700
O 1.5411 1.1316 -1.9707
C 0.4024 -0.5462 0.6327
C 0.9689 3.5291 0.0873
O -0.3067 2.9011 -0.0706
C -1.0779 -1.0139 0.5372

## CO[C@]1([N+](=O)[O-])NC[C@@](CO)(C(F)(F)F)[C@@](S)(C(C)=O)O1, C9H13F3N2O6S

Rotational constants (GHz): 0.422, 0.268, 0.253

34
C9H13F3N2O6S
H 1.5382 -2.7745 0.3101
C -0.7393 1.4557 -0.5149
H 0.2756 2.2340 -2.8959
H -1.0858 3.2720 -2.4053
H 3.5137 -1.8829 0.7406
S -1.0429 -1.6248 -1.4838
O -0.9220 3.1135 1.1728
O 3.2285 -1.6459 -0.1435
H -3.1361 -1.1239 1.0559
O -1.2068 1.2935 -1.7762
O -1.1995 0.3781 0.2432
F 0.4109 0.1677 2.3991
C -2.4042 -1.3657 1.8245
H 1.2070 0.1943 -1.7266
H -1.3322 2.0225 -3.6423
H -2.7568 -2.1751 2.4549
C -0.7979 2.2748 -2.7335
C 1.4238 -0.3320 1.6819
H 2.4654 0.7249 -0.6180
F 1.8618 -1.4110 2.3423
C 1.0285 -0.6607 0.2201
N -1.4710 2.6444 0.1900
O -0.5415 -2.8162 1.4549
O -2.5337 2.9908 -0.2779
C 1.4063 0.5120 -0.7024
C -1.1119 -1.7828 1.1933
C 1.8375 -1.8896 -0.2447
H 1.6273 -2.0451 -1.2994
F 2.4098 0.5728 1.7385
H -2.2471 -0.4643 2.4144
H 0.8595 2.1378 0.4600
H -0.6944 -2.8628 -1.1079
N 0.6438 1.7248 -0.4391
C -0.5146 -0.8562 0.1149